Geometry, calculated (gas phase, Å, at the energy minimum)

O=CN1C[C@@H]1c1ccc(Cl)cc1, C9H8ClNO:

Rotational constants (GHz): 3.411, 0.311, 0.299

20
O=CN1C[C@@H]1c1ccc(Cl)cc1 C9H8ClNO
C 0.1100 -1.1483 -0.5237
H -0.1047 -3.3643 1.2740
Cl -1.4600 4.4683 0.8489
O 1.4815 -4.1174 0.2660
C 0.0452 2.2466 1.1397
C -1.0128 2.8413 0.4639
N 1.0127 -1.8675 0.3688
H -1.8998 0.3004 -1.5696
H -2.5425 2.6282 -1.0202
H 0.5747 2.8000 1.9010
C -1.3518 0.8445 -0.8113
H 1.2108 0.4588 1.3601
C 1.5150 -1.4844 -0.9307
C 0.4015 0.9412 0.8293
H -0.6622 -1.7433 -0.9991
C -0.2896 0.2319 -0.1511
H 2.2481 -0.6905 -0.9265
C -1.7197 2.1505 -0.5100
C 0.7764 -3.2140 0.6358
H 1.6672 -2.2821 -1.6452

O=[N+]([O-])[C@@H]1C[N@@]1Cl, C2H3ClN2O2:

Rotational constants (GHz): 5.500, 1.267, 1.159

10
O=[N+]([O-])[C@@H]1C[N@@]1Cl C2H3ClN2O2
H -0.6646 0.8184 -1.4685
O 2.4089 -0.7332 0.2936
O 1.7145 1.1143 -0.6249
H 0.1063 -1.3349 0.6711
H -1.7801 -0.5115 -0.8144
N -0.7078 0.7129 0.6589
C 0.1514 -0.3721 0.1915
Cl -1.8448 0.1276 1.8368
N 1.5407 0.0459 -0.0677
C -0.9247 0.1328 -0.6764